Vibrations (computed, isolated molecules, harmonic)

**C=C(OC(=O)c1nonc1NC(=O)CF)[Si](C)(C)C, C10H14FN3O4Si**

Harmonic vibrations (cm^-1): 16, 24, 40, 44, 61, 74, 97, 102, 115, 127, 144, 153, 162, 176, 186, 207, 214, 220, 222, 226, 238, 353, 358, 384, 433, 475, 487, 513, 571, 574, 613, 619, 668, 687, 689, 703, 709, 723, 744, 774, 781, 806, 831, 868, 868, 874, 876, 899, 928, 929, 942, 976, 1038, 1062, 1085, 1172, 1195, 1255, 1265, 1289, 1290, 1297, 1340, 1393, 1410, 1455, 1456, 1461, 1464, 1468, 1474, 1481, 1491, 1516, 1599, 1623, 1662, 1759, 1798, 3029, 3032, 3032, 3088, 3107, 3109, 3111, 3120, 3127, 3144, 3150, 3156, 3254, 3552
Zero-point energy: 152.0 kcal/mol
Entropy at 298.15 K (vibrations below 60 cm^-1 counted as 60): 643.1 J/(mol K)
Rotational constants (GHz): 0.535, 0.195, 0.156

**NC(=O)N(O)c1cccs1, C5H6N2O2S**

Harmonic vibrations (cm^-1): 35, 81, 112, 175, 295, 359, 375, 394, 443, 475, 499, 503, 554, 606, 646, 712, 718, 749, 778, 852, 863, 915, 925, 1056, 1096, 1105, 1135, 1236, 1277, 1391, 1413, 1479, 1518, 1591, 1620, 1764, 3220, 3232, 3254, 3557, 3600, 3731
Zero-point energy: 72.0 kcal/mol
Entropy at 298.15 K (vibrations below 60 cm^-1 counted as 60): 400.4 J/(mol K)
Rotational constants (GHz): 2.344, 0.848, 0.736

**O=C(N[C@]1(CCO)CCCC[C@H]([N+](=O)[O-])C1)[C@@H]1CC[C@H]2CC[C@H]2O1, C17H28N2O5**

Harmonic vibrations (cm^-1): 21, 24, 32, 38, 52, 59, 78, 90, 104, 137, 150, 166, 181, 204, 209, 237, 248, 261, 285, 290, 303, 318, 326, 340, 354, 377, 394, 405, 431, 473, 482, 504, 530, 564, 571, 595, 630, 650, 697, 720, 743, 770, 786, 794, 810, 816, 829, 863, 868, 888, 894, 900, 929, 946, 947, 953, 973, 983, 988, 993, 1014, 1017, 1045, 1056, 1081, 1085, 1092, 1104, 1111, 1122, 1124, 1134, 1152, 1153, 1165, 1174, 1195, 1215, 1222, 1242, 1244, 1251, 1255, 1261, 1267, 1283, 1294, 1297, 1300, 1308, 1319, 1326, 1341, 1343, 1350, 1364, 1370, 1378, 1387, 1387, 1391, 1398, 1401, 1403, 1410, 1413, 1422, 1437, 1481, 1484, 1487, 1488, 1495, 1497, 1499, 1508, 1512, 1512, 1518, 1568, 1609, 1733, 3012, 3024, 3026, 3027, 3032, 3035, 3037, 3040, 3047, 3051, 3069, 3074, 3078, 3078, 3080, 3087, 3088, 3091, 3094, 3100, 3104, 3111, 3112, 3119, 3128, 3142, 3602, 3838
Zero-point energy: 284.5 kcal/mol
Entropy at 298.15 K (vibrations below 60 cm^-1 counted as 60): 669.4 J/(mol K)
Rotational constants (GHz): 0.369, 0.122, 0.113